**Heats of reaction, computed (isolated molecules, 298.15 K, from a machine-learned potential, ±2 kJ/mol)**

reaction                                                                                        heat of reaction (kJ/mol)  ΔG (kJ/mol)
FC1CCC(S)C1 + chlorine (ClCl) → FC1(Cl)CCC(S)C1 + hydrogen chloride (Cl)                        -132                       -129
N#CC1CCC(C#N)C1 + methane (C) → hydrogen cyanide (C#N) + CC1CCC(C#N)C1                          34                         32
NC(=O)C1CCC(O)C1 + chlorine (ClCl) → NC(=O)C1CC(O)C(Cl)C1 + hydrogen chloride (Cl)              -127                       -124
NC1CCC(N)C1 + chlorine (ClCl) → NC1CC(N)C(Cl)C1 + hydrogen chloride (Cl)                        -134                       -132
NC1CCC(O)C1 → NC1C=CCC1 + water (O)                                                             49                         0
O=[N+]([O-])C1CCC(F)C1 + chlorine (ClCl) → O=[N+]([O-])C1CC(F)C(Cl)C1 + hydrogen chloride (Cl)  -116                       -113
O=[N+]([O-])C1CCC(O)C1 → O=[N+]([O-])C1CC=CC1 + water (O)                                       46                         -5
OC1CCC(Cl)C1 → ClC1C=CCC1 + water (O)                                                           38                         -11